**Computed bonds broken and formed (gas phase, 298.15 K, bond dissociation enthalpies in kJ/mol, ±2 kJ/mol)**

O=COCCc1ccccc1 + hydrogen peroxide (OO) -> (2-hydroxyethyl)benzene (OCCc1ccccc1) + performic acid (O=COO); broken C-O in O=COCCc1ccccc1 388.3, O-O in hydrogen peroxide (OO) 209.5; formed C-O in (2-hydroxyethyl)benzene (OCCc1ccccc1) 400.5, O-O in performic acid (O=COO) 198.5; ΔH 597.8 - 599.0 = -1.2 kJ/mol